# Binding of pairs of molecules (calculated, gas phase, best geometry found, against the relaxed molecules far apart, machine-learned potential, ±0.004 eV)

| pair | binding energy (eV) | closest contact |
| --- | --- | --- |
| CO[C@@](C)(O)F with CC(=O)O | 0.323 | H···O 1.83 Å |
| CC([SiH3])=C=O with CC | 0.173 | H···H 2.61 Å |
| C=C(O)CCl with C#N | 0.229 | H···N 2.01 Å |
| NCC1CC1 with S | 0.198 | N···H 2.15 Å |
| Cc1cc[nH]n1 with CC(=O)O | 0.735 | N···H 1.73 Å |
| CP(C)CC=N with O=c1cccc[nH]1 | 0.568 | N···H 1.95 Å |